## Conformers, computed (isolated molecules, atoms numbered as in the SMILES, hydrogens last, ±0.4 kJ/mol)

### C[C@@H](CCl)CC=O

conformer: shape | ΔE (kJ/mol)
1: C1-C2-C3-Cl4 64°; C1-C2-C5-C6 169°; C2-C5-C6-O7 -6° | 0.00
2: C1-C2-C3-Cl4 -176°; C1-C2-C5-C6 -64°; C2-C5-C6-O7 -1° | 3.91
3: C1-C2-C3-Cl4 -63°; C1-C2-C5-C6 167°; C2-C5-C6-O7 -3° | 4.91
4: C1-C2-C3-Cl4 -63°; C1-C2-C5-C6 71°; C2-C5-C6-O7 7° | 5.92
5: C1-C2-C3-Cl4 -68°; C1-C2-C5-C6 -64°; C2-C5-C6-O7 -7° | 7.99

### C[C@@H]1C[C@@H](C#N)C[C@@H]2[N@@](C(C)(C)C)[C@]12CO

1: C8-N9-C10-C11 37°; N9-C14-C15-O16 169°; C14-C15-O16-H38 -51° | 0.00
2: C8-N9-C10-C11 42°; N9-C14-C15-O16 -77°; C14-C15-O16-H38 -166° | 3.03
3: C8-N9-C10-C11 165°; N9-C14-C15-O16 -75°; C14-C15-O16-H38 -70° | 5.00
4: C8-N9-C10-C11 -76°; N9-C14-C15-O16 -81°; C14-C15-O16-H38 61° | 5.42